## Electron affinities of radicals (computed, gas phase, 298.15 K, ±0.02 eV)

radical: anion | electron affinity (eV)
- COCC=C[CH]C(N)=O: COCC=C[CH-]C(N)=O | 1.794
- C#CCN=C[CH]C(=O)O: C#CCN=C[CH-]C(=O)O | 2.721
- COCC=CCC([NH])=O: COCC=CCC([NH-])=O | 3.055
- C=COB([O])N1CC1: C=COB([O-])N1CC1 | 3.429
- C#CCN=CCC([O])=O: C#CCN=CCC(=O)[O-] | 3.773
- [C]#CCN=CCC(=O)O: [C-]#CCN=CCC(=O)O | 3.842